# Computed geometry (gas phase, Å, at the energy minimum)

23
C9H11NO2
H -2.000 4.901 1.070
C 0.973 -3.385 -1.003
H 2.258 -1.745 -1.916
H 1.908 -1.445 0.529
H 1.427 1.161 1.477
H 0.430 -4.048 -1.671
C 0.199 -2.761 0.177
C -0.504 1.825 0.553
C 1.276 -1.955 -1.500
N -1.364 1.271 -0.268
H -2.852 3.340 0.898
C 0.586 0.963 0.840
C -0.732 3.200 1.071
H -1.977 3.991 -0.468
O 0.078 3.686 1.831
H 0.284 -3.223 1.158
C -1.971 3.915 0.618
H 0.506 -1.601 -2.183
H -0.851 -2.616 -0.070
O -0.856 0.016 -0.545
C 0.993 -1.450 -0.061
H 1.879 -3.883 -0.662
C 0.310 -0.155 0.123

Structure: CC(=O)c1cc(C2CCC2)on1

30
C12H13NO4
C -0.090 -2.143 3.768
H -1.889 0.693 3.628
C -2.225 0.633 -0.329
O -0.861 -0.532 5.358
C -1.561 -0.324 1.876
C 3.280 0.416 -3.533
C -0.810 -0.907 4.209
H 1.502 -0.903 -0.951
C 0.739 0.407 -2.459
C 0.984 1.151 -3.599
C 1.733 -0.334 -1.840
H -0.776 -2.828 3.276
H 0.675 -1.894 3.038
H 0.181 1.712 -4.053
H 4.275 0.418 -3.953
H 0.348 -2.599 4.649
C -0.793 0.851 -0.739
H -3.412 0.643 1.470
O -1.077 -1.264 1.286
H -2.836 1.382 -0.833
H 2.472 1.726 -5.030
H -2.027 1.730 1.515
C -2.367 0.753 1.174
C 2.267 1.151 -4.138
N -1.459 -0.132 3.239
O 0.036 1.406 -0.072
O -0.571 0.355 -1.979
H -2.542 -0.345 -0.683
H 3.795 -0.896 -1.912
C 3.010 -0.324 -2.385

Structure: CC(=O)NC(=O)CCC(=O)Oc1ccccc1

32
C9H15N3O4S
C 0.910 0.771 -0.088
O 3.478 2.830 -0.048
C -0.594 -2.366 -0.994
N 2.490 2.555 -0.710
H 0.102 1.424 -0.412
C -0.654 -0.922 2.552
C -2.902 -0.771 -2.068
C -1.698 -0.044 -1.484
H 2.188 -1.692 0.394
H -2.612 -1.401 -2.909
H -0.874 -1.373 1.588
H 1.433 2.003 1.619
H -1.324 -3.056 -1.377
H -3.640 -0.055 -2.419
S -0.370 0.810 2.377
H 3.030 0.547 -0.577
C 1.124 0.977 1.407
H -2.018 0.600 -0.662
O 1.717 3.358 -1.207
H 0.210 -1.381 3.024
O -0.066 1.334 3.674
H 1.877 0.307 1.822
H -3.374 -1.403 -1.318
H -1.518 -0.990 3.211
H -1.264 0.610 -2.245
H 1.965 0.969 -1.955
N 0.581 -2.810 -0.426
N 0.521 -0.590 -0.395
C -0.661 -0.997 -0.992
O -1.440 1.368 1.599
C 1.222 -1.723 -0.082
C 2.161 1.113 -0.897

Structure: CCc1cncn1[C@H](C[N+](=O)[O-])CS(C)(=O)=O

36
C18H18
C -0.529 3.170 -2.654
C 1.453 1.241 3.211
C 2.480 -0.869 3.724
H -0.284 3.220 -0.441
H 1.363 2.306 3.374
H -1.322 2.912 -3.340
C -1.072 0.184 -3.044
H -0.103 1.196 1.740
H -2.740 -0.988 -2.665
C 0.630 0.615 2.283
C 0.321 0.681 -2.808
H 3.204 -1.452 4.277
C -0.623 2.606 -1.262
C -0.518 -0.764 -0.103
C 0.407 2.079 -2.221
H 1.758 -2.557 2.621
C -1.354 -1.359 -1.052
H -0.128 4.165 -2.776
H -1.478 1.980 -1.048
H 0.846 0.687 -3.767
H 1.422 2.398 -2.026
H -2.509 -3.111 -1.507
C -0.642 -2.718 1.294
C 1.658 -1.495 2.796
H -0.390 -3.238 2.208
H 0.857 -0.013 -2.159
C 2.382 0.502 3.936
C 0.720 -0.763 2.061
C -1.763 -0.691 -2.297
H -0.150 0.237 -0.270
C -1.846 -2.643 -0.791
H -1.563 0.548 -3.939
C -1.484 -3.318 0.366
H -1.870 -4.311 0.553
C -0.155 -1.428 1.071
H 3.021 0.989 4.658

Structure: C(=C/c1cccc(-c2ccccc2)c1)/CC1CC1

14
C4H7ClO2
C 0.291 0.632 1.409
H 0.719 0.952 -1.377
H 0.025 1.646 1.757
H -1.540 0.166 0.492
Cl -1.456 0.819 -2.242
H 1.777 -1.264 0.283
C -0.266 1.095 -0.943
O 1.262 -1.404 -0.517
H -0.685 -1.637 -0.990
C -0.096 -1.304 -0.139
C -0.481 0.126 0.212
H -0.317 -1.956 0.709
H -0.386 2.128 -0.628
O 1.152 0.002 1.976

Structure: O=C[C@H](CO)CCl